Reaction enthalpies from bond strengths (calculated, gas phase, 298.15 K, bond dissociation enthalpies in kcal/mol, ±0.5 kcal/mol)

CN(C)c1ccncc1CN + hydrogen, [H][H] → Cc1cnccc1N(C)C + ammonia, N
Broken: C-N in CN(C)c1ccncc1CN 73.0, H-H in hydrogen, [H][H] 104.1
Formed: C-H in Cc1cnccc1N(C)C 89.3, N-H in ammonia, N 107.2
ΔH = 177.1 - 196.5 = -19.4 kcal/mol